**Enthalpies of isomers, calculated (isolated molecules, 298.15 K)**

C6H13FN2 (±0.8 kJ/mol):

| isomer | relative enthalpy (kJ/mol) |
| --- | --- |
| N[C@H]1CC[C@H](F)[C@@H](N)C1 | 0 |
| N[C@H]1CC[C@@H](F)[C@H](N)C1 | 2 |
| N[C@H]1CC[C@@H](F)[C@@H](N)C1 | 2 |
| N[C@H]1CC[C@H](F)[C@H](N)C1 | 4 |

C11H12O2S (±3 kJ/mol):

| isomer | relative enthalpy (kJ/mol) |
| --- | --- |
| C=CC/C=C/C(=O)OCc1cccs1 | 0 |
| C[S@](=O)/C=C/C(=O)Cc1ccccc1 | 23 |

C5H6BrF (±0.7 kJ/mol):

| isomer | relative enthalpy (kJ/mol) |
| --- | --- |
| F/C=C(\Br)C1CC1 | 0 |
| F/C=C(/Br)C1CC1 | 3 |

C3H6BrFS (±1.2 kJ/mol):

| isomer | relative enthalpy (kJ/mol) |
| --- | --- |
| F[C@H](Br)CCS | 0 |
| FCC[C@H](S)Br | 7 |
| CSC[C@H](F)Br | 9 |

C10H9N5O2 (±1.1 kJ/mol):

| isomer | relative enthalpy (kJ/mol) |
| --- | --- |
| O=C(Nc1cnccc1/C=N/O)n1cccn1 | 0 |
| O=C(Nc1cnccc1/C=N\O)n1cccn1 | 16 |

C10H18O2 (±0.9 kJ/mol):

| isomer | relative enthalpy (kJ/mol) |
| --- | --- |
| C=C[C@@H]1C[C@H](C(C)(C)C(O)O)C1 | 0 |
| C=C[C@@H]1C[C@@H](C(C)(C)C(O)O)C1 | 4 |

C5H4FNO2 (±1.7 kJ/mol):

| isomer | relative enthalpy (kJ/mol) |
| --- | --- |
| N#CCOC(=O)/C=C/F | 0 |
| CC(=O)c1cc(F)on1 | 70 |

C12H22N2O2Si (±1.1 kJ/mol):

| isomer | relative enthalpy (kJ/mol) |
| --- | --- |
| C[C@H]1CNC[C@@H]1[C@](O)(c1ccno1)[Si](C)(C)C | 0 |
| C[C@H]1CNC[C@@H]1[C@@](O)(c1ccno1)[Si](C)(C)C | 13 |
| C[C@H]1CNC[C@H]1[C@@](O)(c1ccno1)[Si](C)(C)C | 15 |
| C[C@H]1CNC[C@H]1[C@](O)(c1ccno1)[Si](C)(C)C | 28 |